Computed tautomeric equilibria (gas phase, 298.15 K, ±0.018 to 0.04 eV):

tautomer A,tautomer B,ΔH (A to B) (eV),ΔG (A to B) (eV),B at equilibrium (%)
COC(=O)C1(C(=O)C2CCCC2)CN1,COC(=O)C1(C(O)=C2CCCC2)CN1,0.293,0.287,<1
CC(C)(C)N1CC(CN)CC1=O,CC(C)(C)N1CC(CN)C=C1O,1.243,1.249,<1
NCc1ncc(S)cn1,NCC1=NCC(=S)C=N1,1.117,1.155,<1
O=C(CC=CCCO)c1nc(B(O)O)c2sc(Br)nc2n1,OCCC=CC=C(O)c1nc(B(O)O)c2sc(Br)nc2n1,-0.060,-0.097,98
O=C(CC=CCCO)c1nc(B(O)O)c2sc(Br)nc2n1,O=C(C=CCCCO)c1nc(B(O)O)c2sc(Br)nc2n1,-0.026,-0.073,95
CSCC(O)=Cc1ccc(C#N)cc1,CSCC(=O)Cc1ccc(C#N)cc1,-0.215,-0.226,>99
CSCC(O)=Cc1ccc(C#N)cc1,CSC=C(O)Cc1ccc(C#N)cc1,0.076,0.065,7
CC(C)C1CCC(=O)C(N)C1,CC(C)C1C=C(N)C(O)CC1,0.382,0.398,<1
CC(C)C1CCC(=O)C(N)C1,CC(C)C1CC=C(O)C(N)C1,0.357,0.392,<1
CC(C)C1CCC(=O)C(N)C1,CC(C)C1CCC(O)=C(N)C1,0.236,0.251,<1
CC(C)C1CCC(=O)C(N)C1,CC(C)C1CCC(O)C(=N)C1,0.153,0.190,<1
CC(=O)c1ncc(C(N)=O)cn1,CC(=O)c1ncc(C(=N)O)cn1,0.496,0.511,<1
CC(=O)c1ncc(C(N)=O)cn1,C=C(O)c1ncc(C(=N)O)cn1,0.634,0.690,<1
CC(=O)c1ncc(C(N)=O)cn1,C=C(O)c1ncc(C(N)=O)cn1,0.141,0.181,<1
O=C(O)CCO[N+](=O)[O-],O=[N+]([O-])OCC=C(O)O,1.002,1.001,<1